Bond dissociation enthalpies of CC(C)(C)c1cc(S)cc(Br)n1 (computed, gas phase, 298.15 K, from a machine-learned potential, ±0.5 kcal/mol)

{"bond": "C-H", "radicals_formed": "CC(C)(C)c1cc(S)[c]c(Br)n1 + hydrogen atom ([H])", "bond_dissociation_enthalpy_kcal_per_mol": 114.8}
{"bond": "C-H", "radicals_formed": "CC(C)(C)c1[c]c(S)cc(Br)n1 + hydrogen atom ([H])", "bond_dissociation_enthalpy_kcal_per_mol": 112.9}
{"bond": "C-H", "radicals_formed": "[CH2]C(C)(C)c1cc(S)cc(Br)n1 + hydrogen atom ([H])", "bond_dissociation_enthalpy_kcal_per_mol": 102.5}
{"bond": "C-C", "radicals_formed": "tert-butyl radical (C[C](C)C) + Sc1c[c]nc(Br)c1", "bond_dissociation_enthalpy_kcal_per_mol": 98.1}
{"bond": "C-S", "radicals_formed": "CC(C)(C)c1c[c]cc(Br)n1 + sulfanyl radical ([SH])", "bond_dissociation_enthalpy_kcal_per_mol": 88.0}
{"bond": "S-H", "radicals_formed": "CC(C)(C)c1cc([S])cc(Br)n1 + hydrogen atom ([H])", "bond_dissociation_enthalpy_kcal_per_mol": 84.5}
{"bond": "C-Br", "radicals_formed": "CC(C)(C)c1cc(S)c[c]n1 + bromine atom ([Br])", "bond_dissociation_enthalpy_kcal_per_mol": 77.3}
{"bond": "C-C", "radicals_formed": "methyl radical ([CH3]) + C[C](C)c1cc(S)cc(Br)n1", "bond_dissociation_enthalpy_kcal_per_mol": 76.1}